Proton affinities, computed (gas phase, 298.15 K, ±2 kJ/mol)

NC(=O)CC=NCC=O

ion formed: atom, proton affinity (kJ/mol)
NC(=O)CC=[NH+]CC=O: N, 949

OCc1cc(O)n[nH]1

OCc1cc(O)[nH+][nH]1: N, 920
Oc1cc(C[OH2+])[nH]n1: O, 767
OCc1cc([OH2+])n[nH]1: O, 745

CC(=O)Oc1cccc(C(=O)OCCN)c1

CC(=O)Oc1cccc(C(=O)OCC[NH3+])c1: N, 954
CC(=[OH+])Oc1cccc(C(=O)OCCN)c1: O, 835
CC(=O)[OH+]c1cccc(C(=O)OCCN)c1: O, 763

CCc1cc(CO)cc(C(C)=O)c1

CCc1cc(CO)cc(C(C)=[OH+])c1: O, 881
CCc1cc(C[OH2+])cc(C(C)=O)c1: O, 801

N#CCC1CN1[N+](=O)[O-]

N#CCC1C[NH+]1[N+](=O)[O-]: N, 782
[NH+]#CCC1CN1[N+](=O)[O-]: N, 775

COCCC(=O)NCCN

COCCC(=O)NCC[NH3+]: N, 994